Computed positions (Å), a relaxed molecule. Atoms in the order of the SMILES, hydrogens last

atom x y z
N1 0.643 -2.105 -1.838
C2 0.476 -1.094 -1.299
C3 0.258 0.148 -0.605
C4 0.544 0.215 0.884
C5 -0.861 0.205 0.399
Br6 -1.896 1.798 0.495
H7 0.443 1.040 -1.183
H8 0.912 -0.680 1.361
H9 0.945 1.148 1.246
H10 -1.461 -0.678 0.539

Bonds of each atom but hydrogen, with their lengths:
N1: C2 1.158
C2: N1 1.158, C3 1.439
C3: C2 1.439, C4 1.518, C5 1.504, H7 1.079
C4: C3 1.518, C5 1.486, H8 1.079, H9 1.078
C5: C3 1.504, C4 1.486, Br6 1.902, H10 1.077
Br6: C5 1.902

Triple bond: N1#C2

SMILES: N#C[C@@H]1C[C@H]1Br